**Bond dissociation enthalpy by substituent, computed (isolated molecules, 298.15 K, machine-learned potential, ±0.5 kcal/mol)**

| substituent | molecule | product | bond dissociation enthalpy (kcal/mol) |
| --- | --- | --- | --- |
| methylsulfonyl | CS(=O)(=O)CC(=O)CC(N)=O | CS(=O)(=O)CC(=O)[CH]C(N)=O + [H] | 92.5 |
| mercapto | NC(=O)CC(=O)CS | NC(=O)[CH]C(=O)CS + [H] | 91.0 |
| methyl | CCC(=O)CC(N)=O | CCC(=O)[CH]C(N)=O + [H] | 91.3 |
| isopropyl | CC(C)CC(=O)CC(N)=O | CC(C)CC(=O)[CH]C(N)=O + [H] | 91.4 |
| trimethylsilyl | C[Si](C)(C)CC(=O)CC(N)=O | C[Si](C)(C)CC(=O)[CH]C(N)=O + [H] | 91.9 |
| acetyl | CC(=O)CC(=O)CC(N)=O | CC(=O)CC(=O)[CH]C(N)=O + [H] | 91.9 |
| methoxycarbonyl | COC(=O)CC(=O)CC(N)=O | COC(=O)CC(=O)[CH]C(N)=O + [H] | 91.4 |
| dimethylamino | CN(C)CC(=O)CC(N)=O | CN(C)CC(=O)[CH]C(N)=O + [H] | 90.6 |
| hydroxy | NC(=O)CC(=O)CO | NC(=O)[CH]C(=O)CO + [H] | 91.4 |
| carboxy | NC(=O)CC(=O)CC(=O)O | NC(=O)[CH]C(=O)CC(=O)O + [H] | 92.3 |
| formyl | NC(=O)CC(=O)CC=O | NC(=O)[CH]C(=O)CC=O + [H] | 91.3 |
| vinyl | C=CCC(=O)CC(N)=O | C=CCC(=O)[CH]C(N)=O + [H] | 91.0 |
| ethyl | CCCC(=O)CC(N)=O | CCCC(=O)[CH]C(N)=O + [H] | 91.6 |
| 4-chlorophenyl | NC(=O)CC(=O)Cc1ccc(Cl)cc1 | NC(=O)[CH]C(=O)Cc1ccc(Cl)cc1 + [H] | 91.1 |
| hydroxymethyl | NC(=O)CC(=O)CCO | NC(=O)[CH]C(=O)CCO + [H] | 93.4 |
| methoxy | COCC(=O)CC(N)=O | COCC(=O)[CH]C(N)=O + [H] | 90.3 |
| cyclopropyl | NC(=O)CC(=O)CC1CC1 | NC(=O)[CH]C(=O)CC1CC1 + [H] | 91.4 |
| amino | NCC(=O)CC(N)=O | NCC(=O)[CH]C(N)=O + [H] | 91.4 |
| 4-methylphenyl | Cc1ccc(CC(=O)CC(N)=O)cc1 | Cc1ccc(CC(=O)[CH]C(N)=O)cc1 + [H] | 91.1 |
| tert-butyl | CC(C)(C)CC(=O)CC(N)=O | CC(C)(C)CC(=O)[CH]C(N)=O + [H] | 90.7 |
| cyano | N#CCC(=O)CC(N)=O | N#CCC(=O)[CH]C(N)=O + [H] | 94.0 |
| benzyl | NC(=O)CC(=O)CCc1ccccc1 | NC(=O)[CH]C(=O)CCc1ccccc1 + [H] | 91.7 |
| fluoro | NC(=O)CC(=O)CF | NC(=O)[CH]C(=O)CF + [H] | 90.6 |
| acetoxy | CC(=O)OCC(=O)CC(N)=O | CC(=O)OCC(=O)[CH]C(N)=O + [H] | 93.0 |
| 4-aminophenyl | NC(=O)CC(=O)Cc1ccc(N)cc1 | NC(=O)[CH]C(=O)Cc1ccc(N)cc1 + [H] | 91.1 |
| methylthio | CSCC(=O)CC(N)=O | CSCC(=O)[CH]C(N)=O + [H] | 90.7 |
| aminomethyl | NCCC(=O)CC(N)=O | NCCC(=O)[CH]C(N)=O + [H] | 91.4 |
| ethynyl | C#CCC(=O)CC(N)=O | C#CCC(=O)[CH]C(N)=O + [H] | 91.0 |
| acetamido | CC(=O)NCC(=O)CC(N)=O | CC(=O)NCC(=O)[CH]C(N)=O + [H] | 92.0 |
| trifluoromethyl | NC(=O)CC(=O)CC(F)(F)F | NC(=O)[CH]C(=O)CC(F)(F)F + [H] | 90.7 |
| nitro | NC(=O)CC(=O)C[N+](=O)[O-] | NC(=O)[CH]C(=O)C[N+](=O)[O-] + [H] | 91.7 |
| bromo | NC(=O)CC(=O)CBr | NC(=O)[CH]C(=O)CBr + [H] | 91.0 |
| carbamoyl | NC(=O)CC(=O)CC(N)=O | NC(=O)[CH]C(=O)CC(N)=O + [H] | 91.8 |
| chloro | NC(=O)CC(=O)CCl | NC(=O)[CH]C(=O)CCl + [H] | 90.5 |
| phenyl | NC(=O)CC(=O)Cc1ccccc1 | NC(=O)[CH]C(=O)Cc1ccccc1 + [H] | 91.1 |
| H | CC(=O)CC(N)=O | CC(=O)[CH]C(N)=O + [H] | 91.1 |

| substituent | molecule | product | bond dissociation enthalpy (kcal/mol) |
| --- | --- | --- | --- |
| H | chloromethylacetylene, C#CCCl | [C]#C + [CH2]Cl | 119.9 |
| isopropyl | CC(C)C#CCCl | [C]#CC(C)C + [CH2]Cl | 119.9 |
| amino | NC#CCCl | [C]#CN + [CH2]Cl | 105.5 |
| trimethylsilyl | C[Si](C)(C)C#CCCl | [C]#C[Si](C)(C)C + [CH2]Cl | 118.1 |
| allyl | C=CCC#CCCl | [C]#CCC=C + [CH2]Cl | 120.3 |
| propargyl | C#CCC#CCCl | [C]#CCC#C + [CH2]Cl | 120.3 |
| fluoromethyl | FCC#CCCl | [C]#CCF + [CH2]Cl | 120.3 |
| methylsulfonyl | CS(=O)(=O)C#CCCl | [C]#CS(C)(=O)=O + [CH2]Cl | 120.9 |

| substituent | molecule | product | bond dissociation enthalpy (kcal/mol) |
| --- | --- | --- | --- |
| amino | COOCCCCN | COOC[CH]CCN + [H] | 98.9 |
| acetyl | COOCCCCC(C)=O | COOC[CH]CCC(C)=O + [H] | 98.7 |
| hydroxy | COOCCCCO | COOC[CH]CCO + [H] | 98.6 |
| H | CCCCOOC | CC[CH]COOC + [H] | 99.6 |
| benzyl | COOCCCCCc1ccccc1 | COOC[CH]CCCc1ccccc1 + [H] | 99.6 |
| nitro | COOCCCC[N+](=O)[O-] | COOC[CH]CC[N+](=O)[O-] + [H] | 99.9 |
| methyl | CCCCCOOC | CCC[CH]COOC + [H] | 99.5 |
| mercapto | COOCCCCS | COOC[CH]CCS + [H] | 98.6 |